Calculated enthalpies of isomers (gas phase, 298.15 K, machine-learned potential, ±1.5 kJ/mol):

C5H6F2O:

| isomer | enthalpy above the lowest of these (kJ/mol) |
| --- | --- |
| C=C[C@H]1O[C@H]1C(F)F | 95.9 |
| O=C(C(F)F)C1CC1 | 20.3 |
| C=C(C(F)F)[C@H]1CO1 | 99.1 |
| O=C[C@H]1C[C@@H]1C(F)F | 14.4 |
| CC(=C=O)CC(F)F | 0.0 |

C13H16F2N4O3S2:

| isomer | enthalpy above the lowest of these (kJ/mol) |
| --- | --- |
| CSc1nnc(C(F)F)c(C(=O)OC[C@H](/C=N/O)[C@@H]2CCCS2)n1 | 5.9 |
| CSc1nnc(C(F)F)c(C(=O)OC[C@H](/C=N/O)[C@H]2CCCS2)n1 | 0.0 |
| CSc1nnc(C(F)F)c(C(=O)OC[C@H](/C=N\O)[C@H]2CCCS2)n1 | 4.3 |
| CSc1nnc(C(F)F)c(C(=O)OC[C@H](/C=N\O)[C@@H]2CCCS2)n1 | 0.7 |